Conformers, computed (isolated molecules, atoms numbered as in the SMILES, hydrogens last, ±0.4 kJ/mol):

COc1ccc([C@H]2COO2)cc1:

conformer: shape, relative energy (kJ/mol)
1: C1-O2-C3-C4 178°; C5-C6-C7-C8 -56°, 0.00
2: C1-O2-C3-C4 0°; C5-C6-C7-C8 -59°, 0.25

CCOc1ncnc(OC)c1C(N)=O:

1: C1-C2-O3-C4 178°; C2-O3-C4-N5 3°; N7-C8-O9-C10 -1°; C8-C11-C12-N13 44°; C11-C12-N13-H24 -23°, 0.00
2: C1-C2-O3-C4 -179°; C2-O3-C4-N5 -3°; N7-C8-O9-C10 2°; C8-C11-C12-N13 -138°; C11-C12-N13-H24 -170°, 0.19
3: C1-C2-O3-C4 82°; C2-O3-C4-N5 0°; N7-C8-O9-C10 2°; C8-C11-C12-N13 -139°; C11-C12-N13-H24 -170°, 1.83
4: C1-C2-O3-C4 -83°; C2-O3-C4-N5 1°; N7-C8-O9-C10 -2°; C8-C11-C12-N13 45°; C11-C12-N13-H24 -170°, 2.04

CCOC[P@](C)c1ccccc1:

1: C1-C2-O3-C4 179°; C2-O3-C4-P5 179°; O3-C4-P5-C6 45°; C4-P5-C7-C8 62°, 0.00
2: C1-C2-O3-C4 -175°; C2-O3-C4-P5 108°; O3-C4-P5-C6 53°; C4-P5-C7-C8 84°, 0.66
3: C1-C2-O3-C4 179°; C2-O3-C4-P5 -78°; O3-C4-P5-C6 -76°; C4-P5-C7-C8 -76°, 3.62
4: C1-C2-O3-C4 178°; C2-O3-C4-P5 -78°; O3-C4-P5-C6 -71°; C4-P5-C7-C8 -119°, 4.46
5: C1-C2-O3-C4 -79°; C2-O3-C4-P5 170°; O3-C4-P5-C6 46°; C4-P5-C7-C8 66°, 4.95

C#CC[C@@H]1C=C[C@@H](S(C)(=O)=O)C=C1:

1: C2-C3-C4-C5 -174°; C6-C7-S8-C9 64°, 0.00
2: C2-C3-C4-C5 63°; C6-C7-S8-C9 64°, 2.37
3: C2-C3-C4-C5 -175°; C6-C7-S8-C9 -180°, 10.26
4: C2-C3-C4-C5 -61°; C6-C7-S8-C9 -176°, 11.08
5: C2-C3-C4-C5 63°; C6-C7-S8-C9 -179°, 12.27

O=C[P@H]COC(F)(F)F:

1: O1-C2-P3-C4 -36°; C2-P3-C4-O5 -62°; P3-C4-O5-C6 173°; C4-O5-C6-F7 179°, 0.00
2: O1-C2-P3-C4 -37°; C2-P3-C4-O5 -62°; P3-C4-O5-C6 179°; C4-O5-C6-F7 -59°, 0.02
3: O1-C2-P3-C4 -32°; C2-P3-C4-O5 157°; P3-C4-O5-C6 85°; C4-O5-C6-F7 -57°, 4.61
4: O1-C2-P3-C4 -26°; C2-P3-C4-O5 -174°; P3-C4-O5-C6 -172°; C4-O5-C6-F7 62°, 5.83
5: O1-C2-P3-C4 -27°; C2-P3-C4-O5 -172°; P3-C4-O5-C6 -104°; C4-O5-C6-F7 -63°, 8.64

FC(F)(F)O[C@]12CCC[C@H]1CC2:

1: F1-C2-O5-C6 -44°; C2-O5-C6-C7 -59°, 0.00
2: F1-C2-O5-C6 39°; C2-O5-C6-C7 52°, 2.14
3: F1-C2-O5-C6 79°; C2-O5-C6-C7 -165°, 2.53
4: F1-C2-O5-C6 32°; C2-O5-C6-C7 -84°, 14.73
5: F1-C2-O5-C6 82°; C2-O5-C6-C7 82°, 14.84